## Computed torsional energies (isolated molecules, the rest relaxed at each angle, atoms numbered as in the SMILES, hydrogens last, from a machine-learned potential, ±0.4 kJ/mol)

### Nc1ccc(-c2ccon2)cc1

C4-C5-C6-C7 angle (degrees): relative energy (kJ/mol)
-120: 8
-60: 8
0: 0
60: 8
120: 8
180: 0

### C[S@@](=O)[C@@H]1C=CC2=CC=C[C@@H]21

C1-S2-C4-C5 angle (degrees): relative energy (kJ/mol)
-120: 20
-60: 7
0: 28
60: 0
120: 29
180: 6

### C[C@@H]1C(=O)NC(=O)[C@@H]1c1ccc(C#N)cc1

C6-C8-C9-C10 angle (degrees): relative energy (kJ/mol)
-120: 22
-60: 1
0: 7
60: 22
120: 1
180: 8

### CC(C)(C)c1cc(C(F)F)no1

C6-C7-C8-F9 angle (degrees): relative energy (kJ/mol)
-120: 8
-60: 0
0: 7
60: 0
120: 8
180: 12

### CC(=O)C[C@@H]1COC1=O

C2-C4-C5-C6 angle (degrees): relative energy (kJ/mol)
-120: 10
-60: 1
0: 24
60: 7
120: 28
180: 8